Calculated conformers (gas phase, atoms numbered as in the SMILES, hydrogens last, ±0.4 kJ/mol)

CN1[C@H](N)NCC[C@H]1[Si](C)(C)CO

conformer,shape,energy above the lowest (kJ/mol)
1,N2-C3-N4-H18 -173°; C7-C8-Si9-C10 -41°; C8-Si9-C12-O13 52°; Si9-C12-O13-H34 -57°; C1 on N2 equatorial; N4 on C3 axial; Si9 on C8 equatorial,0.00
2,N2-C3-N4-H18 -64°; C7-C8-Si9-C10 -157°; C8-Si9-C12-O13 -174°; Si9-C12-O13-H34 -180°; C1 on N2 equatorial; N4 on C3 axial; Si9 on C8 equatorial,2.04
3,N2-C3-N4-H18 52°; C7-C8-Si9-C10 -77°; C8-Si9-C12-O13 169°; Si9-C12-O13-H34 -63°; C1 on N2 axial; N4 on C3 equatorial; Si9 on C8 axial,4.37
4,N2-C3-N4-H18 -66°; C7-C8-Si9-C10 -157°; C8-Si9-C12-O13 -170°; Si9-C12-O13-H34 61°; C1 on N2 equatorial; N4 on C3 axial; Si9 on C8 equatorial,5.83
5,N2-C3-N4-H18 173°; C7-C8-Si9-C10 -47°; C8-Si9-C12-O13 59°; Si9-C12-O13-H34 -174°; C1 on N2 axial; N4 on C3 equatorial; Si9 on C8 axial,12.21

CN1[C@H](O)[C@H]([Si](C)(C)C)[C@H](Br)[C@H](C(=O)O)[C@H]1F

conformer,shape,energy above the lowest (kJ/mol)
1,N2-C3-O4-H22 -57°; C3-C5-Si6-C7 -73°; C10-C12-C13-O14 -124°; C12-C13-O15-H35 -178°,0.00
2,N2-C3-O4-H22 -59°; C3-C5-Si6-C7 49°; C10-C12-C13-O14 59°; C12-C13-O15-H35 179°,6.81
3,N2-C3-O4-H22 -86°; C3-C5-Si6-C7 64°; C10-C12-C13-O14 63°; C12-C13-O15-H35 179°; C1 on N2 equatorial; O4 on C3 axial; Si6 on C5 equatorial; Br11 on C10 axial; C13 on C12 equatorial; F17 on C16 equatorial,8.54
4,N2-C3-O4-H22 64°; C3-C5-Si6-C7 -177°; C10-C12-C13-O14 -116°; C12-C13-O15-H35 -177°; C1 on N2 equatorial; O4 on C3 axial; Si6 on C5 equatorial; Br11 on C10 axial; C13 on C12 equatorial; F17 on C16 equatorial,17.85